# Bonds broken and formed (calculated, gas phase, 298.15 K, bond dissociation enthalpies in kJ/mol, ±3 kJ/mol)

O=S(=O)(c1cnc[nH]1)C1CCCCCC1 + CCl → CS(=O)(=O)c1cnc[nH]1 + ClC1CCCCCC1: ΔH -2.2 kJ/mol
  broken: S-C in O=S(=O)(c1cnc[nH]1)C1CCCCCC1 301.4, C-Cl in CCl 349.7
  formed: S-C in CS(=O)(=O)c1cnc[nH]1 305.1, C-Cl in ClC1CCCCCC1 348.2

O=C(O)CC(=O)Nc1ccccc1 + [H][H] → c1ccccc1 + NC(=O)CC(=O)O: ΔH -43.4 kJ/mol
  broken: C-N in O=C(O)CC(=O)Nc1ccccc1 471.6, H-H in [H][H] 435.4
  formed: C-H in c1ccccc1 471.0, N-H in NC(=O)CC(=O)O 479.4